## Bond dissociation enthalpies, calculated (gas phase, 298.15 K, ±0.4 kcal/mol)

### CCC(N)O

bond: radicals formed | bond dissociation enthalpy (kcal/mol)
- O-H: CCC(N)[O] + hydrogen atom, [H] | 105.6
- C-H: [CH2]CC(N)O + hydrogen atom, [H] | 101.5
- N-H: CCC([NH])O + hydrogen atom, [H] | 101.3
- C-H: C[CH]C(N)O + hydrogen atom, [H] | 99.8
- C-O: CC[CH]N + hydroxyl radical, [OH] | 94.7
- C-H: CC[C](N)O + hydrogen atom, [H] | 93.8
- C-C: methyl radical, [CH3] + [CH2]C(N)O | 90.3
- C-N: CC[CH]O + amino radical, [NH2] | 88.8
- C-C: ethyl radical, [CH2]C + N[CH]O | 86.1

### CCC(N)[Si](C)(C)C

- C-H: [CH2][Si](C)(C)C(N)CC + hydrogen atom, [H] | 100.9
- C-H: [CH2]CC(N)[Si](C)(C)C + hydrogen atom, [H] | 100.7
- C-H: C[CH]C(N)[Si](C)(C)C + hydrogen atom, [H] | 96.5
- N-H: CCC([NH])[Si](C)(C)C + hydrogen atom, [H] | 94.4
- C-Si: CCC(N)[Si](C)C + methyl radical, [CH3] | 92.5
- C-C: methyl radical, [CH3] + [CH2]C(N)[Si](C)(C)C | 86.1
- C-H: CC[C](N)[Si](C)(C)C + hydrogen atom, [H] | 85.4
- C-N: CC[CH][Si](C)(C)C + amino radical, [NH2] | 80.6
- C-Si: CC[CH]N + C[Si](C)C | 79.1
- C-C: ethyl radical, [CH2]C + C[Si](C)(C)[CH]N | 75.0

### CCCC(N)CF

- C-F: [CH2]C(N)CCC + fluorine atom, [F] | 114.3
- C-H: [CH2]CCC(N)CF + hydrogen atom, [H] | 101.6
- N-H: CCCC([NH])CF + hydrogen atom, [H] | 101.0
- C-H: CCCC(N)[CH]F + hydrogen atom, [H] | 100.5
- C-H: CC[CH]C(N)CF + hydrogen atom, [H] | 99.3
- C-H: C[CH]CC(N)CF + hydrogen atom, [H] | 98.5
- C-H: CCC[C](N)CF + hydrogen atom, [H] | 91.4
- C-C: methyl radical, [CH3] + [CH2]CC(N)CF | 89.1
- C-C: ethyl radical, [CH2]C + [CH2]C(N)CF | 88.8
- C-N: CCC[CH]CF + amino radical, [NH2] | 87.2
- C-C: CCC[CH]N + [CH2]F | 86.1
- C-C: [CH2]CC + N[CH]CF | 81.5